Vibrations of Fc1ccc(C[P@@H]Cc2ccccc2)cc1, C14H14FP, calculated (isolated molecules, harmonic):

Harmonic vibrations (cm^-1): 18, 29, 48, 68, 89, 126, 168, 226, 293, 313, 331, 363, 413, 422, 426, 469, 478, 525, 558, 627, 640, 661, 682, 702, 717, 724, 768, 781, 818, 832, 834, 849, 860, 877, 897, 930, 954, 962, 979, 988, 1004, 1018, 1035, 1050, 1097, 1106, 1151, 1168, 1176, 1179, 1200, 1210, 1222, 1256, 1263, 1264, 1318, 1332, 1335, 1363, 1442, 1458, 1469, 1487, 1532, 1551, 1631, 1641, 1651, 1658, 2392, 3038, 3042, 3093, 3096, 3169, 3173, 3182, 3184, 3186, 3194, 3207, 3213, 3215
Zero-point energy: 150.2 kcal/mol
Entropy at 298.15 K (vibrations below 60 cm^-1 counted as 60): 502.0 J/(mol K)
Rotational constants (GHz): 0.845, 0.273, 0.224